Effects of one substituent (computed, gas phase, 298.15 K, ±0.6 kcal/mol)

**Bond dissociation enthalpy**

substituent	molecule	product	bond dissociation enthalpy (kcal/mol)
trifluoromethyl	CC(C)(C)C(NC(=O)c1ccccc1)C(F)(F)F	CC(C)(C)[CH]C(F)(F)F + [NH]C(=O)c1ccccc1	93.2
cyclopropyl	CC(C)(C)C(NC(=O)c1ccccc1)C1CC1	CC(C)(C)[CH]C1CC1 + [NH]C(=O)c1ccccc1	93.5
H	CC(C)(C)CNC(=O)c1ccccc1	[CH2]C(C)(C)C + [NH]C(=O)c1ccccc1	96.0
hydroxymethyl	CC(C)(C)C(CO)NC(=O)c1ccccc1	CC(C)(C)[CH]CO + [NH]C(=O)c1ccccc1	96.1
fluoro	CC(C)(C)C(F)NC(=O)c1ccccc1	CC(C)(C)[CH]F + [NH]C(=O)c1ccccc1	99.9

substituent	molecule	product	bond dissociation enthalpy (kcal/mol)
vinyl	C=CCOC(=O)NCC(N)=O	[CH2]C=C + NC(=O)CNC([O])=O	74.5
chloro	NC(=O)CNC(=O)OCCl	NC(=O)CNC([O])=O + [CH2]Cl	87.3
methyl	CCOC(=O)NCC(N)=O	[CH2]C + NC(=O)CNC([O])=O	90.3
isopropyl	CC(C)COC(=O)NCC(N)=O	[CH2]C(C)C + NC(=O)CNC([O])=O	91.1
benzyl	NC(=O)CNC(=O)OCCc1ccccc1	NC(=O)CNC([O])=O + [CH2]Cc1ccccc1	91.3

**Reduction of the peroxide with hydrogen with [H][H]**

substituent	molecule	product	reaction enthalpy (kcal/mol)
cyanomethyl	CC(=O)OOC(=O)CCC#N	CC(=O)O + N#CCCC(=O)O	-80.4
formyl	CC(=O)OOC(=O)CC=O	CC(=O)O + O=CCC(=O)O	-80.0
allyl	C=CCCC(=O)OOC(C)=O	C=CCCC(=O)O + CC(=O)O	-79.5
4-chlorophenyl	CC(=O)OOC(=O)Cc1ccc(Cl)cc1	CC(=O)O + O=C(O)Cc1ccc(Cl)cc1	-79.4
dihydroxyboryl	CC(=O)OOC(=O)CB(O)O	CC(=O)O + O=C(O)CB(O)O	-78.0